Bond lengths and angles (calculated, isolated molecules, atoms numbered as in the SMILES, hydrogens last)

**COC(=O)c1ccccc1/N=C/[C@]12CCC[C@@H](C)[C@@]1(CP(C)C)N2**

{"bond": "C1-O2", "length_angstrom": 1.433}
{"bond": "O2-C3", "length_angstrom": 1.341}
{"bond": "C3=O4", "length_angstrom": 1.207}
{"bond": "C3-C5", "length_angstrom": 1.489}
{"bond": "C5:C6", "length_angstrom": 1.396}
{"bond": "C6:C7", "length_angstrom": 1.386}
{"bond": "C7:C8", "length_angstrom": 1.390}
{"bond": "C8:C9", "length_angstrom": 1.387}
{"bond": "C9:C10", "length_angstrom": 1.399}
{"bond": "C10-N11", "length_angstrom": 1.410}
{"bond": "N11=C12", "length_angstrom": 1.274}
{"bond": "C12-C13", "length_angstrom": 1.483}
{"bond": "C13-C14", "length_angstrom": 1.521}
{"bond": "C14-C15", "length_angstrom": 1.524}
{"bond": "C15-C16", "length_angstrom": 1.519}
{"bond": "C16-C17", "length_angstrom": 1.525}
{"bond": "C17-C18", "length_angstrom": 1.525}
{"bond": "C17-C19", "length_angstrom": 1.520}
{"bond": "C19-C20", "length_angstrom": 1.511}
{"bond": "C20-P21", "length_angstrom": 1.853}
{"bond": "P21-C22", "length_angstrom": 1.838}
{"bond": "P21-C23", "length_angstrom": 1.841}
{"bond": "C19-N24", "length_angstrom": 1.470}
{"bond": "C10:C5", "length_angstrom": 1.404}
{"bond": "C19-C13", "length_angstrom": 1.505}
{"bond": "N24-C13", "length_angstrom": 1.469}

{"angle": "C1-O2-C3", "value_degrees": 113.9}
{"angle": "O2-C3-O4", "value_degrees": 122.9}
{"angle": "O2-C3-C5", "value_degrees": 113.9}
{"angle": "O4-C3-C5", "value_degrees": 123.2}
{"angle": "C3-C5-C6", "value_degrees": 115.4}
{"angle": "C3-C5-C10", "value_degrees": 124.9}
{"angle": "C6-C5-C10", "value_degrees": 119.7}
{"angle": "C5-C6-C7", "value_degrees": 121.2}
{"angle": "C6-C7-C8", "value_degrees": 119.2}
{"angle": "C7-C8-C9", "value_degrees": 120.1}
{"angle": "C8-C9-C10", "value_degrees": 121.2}
{"angle": "C9-C10-N11", "value_degrees": 119.8}
{"angle": "C9-C10-C5", "value_degrees": 118.5}
{"angle": "N11-C10-C5", "value_degrees": 121.4}

**CO/C(CB(O)O)=N/COC(F)(F)F**

{"bond": "C1-O2", "length_angstrom": 1.432}
{"bond": "O2-C3", "length_angstrom": 1.351}
{"bond": "C3-C4", "length_angstrom": 1.492}
{"bond": "C4-B5", "length_angstrom": 1.589}
{"bond": "B5-O6", "length_angstrom": 1.356}
{"bond": "B5-O7", "length_angstrom": 1.360}
{"bond": "C3=N8", "length_angstrom": 1.272}
{"bond": "N8-C9", "length_angstrom": 1.429}
{"bond": "C9-O10", "length_angstrom": 1.449}
{"bond": "O10-C11", "length_angstrom": 1.336}
{"bond": "C11-F12", "length_angstrom": 1.340}
{"bond": "C11-F13", "length_angstrom": 1.341}
{"bond": "C11-F14", "length_angstrom": 1.320}

{"angle": "C1-O2-C3", "value_degrees": 115.9}
{"angle": "O2-C3-C4", "value_degrees": 110.5}
{"angle": "O2-C3-N8", "value_degrees": 119.4}
{"angle": "C4-C3-N8", "value_degrees": 130.1}
{"angle": "C3-C4-B5", "value_degrees": 111.6}
{"angle": "C4-B5-O6", "value_degrees": 118.2}
{"angle": "C4-B5-O7", "value_degrees": 121.9}
{"angle": "O6-B5-O7", "value_degrees": 119.8}
{"angle": "C3-N8-C9", "value_degrees": 117.0}
{"angle": "N8-C9-O10", "value_degrees": 107.6}
{"angle": "C9-O10-C11", "value_degrees": 115.3}
{"angle": "O10-C11-F12", "value_degrees": 112.6}
{"angle": "O10-C11-F13", "value_degrees": 112.6}
{"angle": "O10-C11-F14", "value_degrees": 108.6}

**CO/C(CB(O)O)=N\COC(F)(F)F**

{"bond": "C1-O2", "length_angstrom": 1.426}
{"bond": "O2-C3", "length_angstrom": 1.356}
{"bond": "C3-C4", "length_angstrom": 1.495}
{"bond": "C4-B5", "length_angstrom": 1.592}
{"bond": "B5-O6", "length_angstrom": 1.365}
{"bond": "B5-O7", "length_angstrom": 1.346}
{"bond": "C3=N8", "length_angstrom": 1.272}
{"bond": "N8-C9", "length_angstrom": 1.435}
{"bond": "C9-O10", "length_angstrom": 1.429}
{"bond": "O10-C11", "length_angstrom": 1.338}
{"bond": "C11-F12", "length_angstrom": 1.341}
{"bond": "C11-F13", "length_angstrom": 1.320}
{"bond": "C11-F14", "length_angstrom": 1.336}

{"angle": "C1-O2-C3", "value_degrees": 119.8}
{"angle": "O2-C3-C4", "value_degrees": 119.8}
{"angle": "O2-C3-N8", "value_degrees": 118.2}
{"angle": "C4-C3-N8", "value_degrees": 122.0}
{"angle": "C3-C4-B5", "value_degrees": 116.6}
{"angle": "C4-B5-O6", "value_degrees": 115.2}
{"angle": "C4-B5-O7", "value_degrees": 124.3}
{"angle": "O6-B5-O7", "value_degrees": 120.5}
{"angle": "C3-N8-C9", "value_degrees": 117.5}
{"angle": "N8-C9-O10", "value_degrees": 109.4}
{"angle": "C9-O10-C11", "value_degrees": 115.4}
{"angle": "O10-C11-F12", "value_degrees": 112.3}
{"angle": "O10-C11-F13", "value_degrees": 108.3}
{"angle": "O10-C11-F14", "value_degrees": 113.1}